**Enthalpies of isomers of C11H10ClNO4S, calculated (gas phase, 298.15 K, from a machine-learned potential, ±1.2 kJ/mol)**

{"isomer": "CS(=O)(=O)[C@H]1C(=O)NC(=O)[C@@H]1c1ccc(Cl)cc1", "relative_enthalpy_kj_per_mol": 0}
{"isomer": "CS(=O)(=O)[C@H]1C(=O)NC(=O)[C@H]1c1ccc(Cl)cc1", "relative_enthalpy_kj_per_mol": 17}